## Computed effects of one substituent (gas phase, 298.15 K, ±2 kJ/mol)

### Bond dissociation enthalpy

substituent: molecule; product; bond dissociation enthalpy (kJ/mol)
tert-butyl: CC(=O)CC(=O)CC(C)(C)C; [CH2]C(C)=O + CC(C)(C)C[C]=O; 320.9
H: CC(=O)CC(C)=O (acetylacetone); C[C]=O + [CH2]C(C)=O; 323.1
amino: CC(=O)CC(=O)CN; [CH2]C(C)=O + NC[C]=O; 323.3
vinyl: C=CCC(=O)CC(C)=O; C=CC[C]=O + [CH2]C(C)=O; 323.8
isopropyl: CC(=O)CC(=O)CC(C)C; [CH2]C(C)=O + CC(C)C[C]=O; 324.9
ethyl: CCCC(=O)CC(C)=O; CCC[C]=O + [CH2]C(C)=O; 324.9
methyl: CCC(=O)CC(C)=O; CC[C]=O + [CH2]C(C)=O; 324.9
benzyl: CC(=O)CC(=O)CCc1ccccc1; [CH2]C(C)=O + O=[C]CCc1ccccc1; 325.1
cyclopropyl: CC(=O)CC(=O)CC1CC1; [CH2]C(C)=O + O=[C]CC1CC1; 325.1
mercapto: CC(=O)CC(=O)CS; [CH2]C(C)=O + O=[C]CS; 326.4
methoxy: COCC(=O)CC(C)=O; COC[C]=O + [CH2]C(C)=O; 328.0
methylthio: CSCC(=O)CC(C)=O; CSC[C]=O + [CH2]C(C)=O; 328.0
phenyl: CC(=O)CC(=O)Cc1ccccc1; [CH2]C(C)=O + O=[C]Cc1ccccc1; 328.2
carbamoyl: CC(=O)CC(=O)CC(N)=O; [CH2]C(C)=O + NC(=O)C[C]=O; 329.9
formyl: CC(=O)CC(=O)CC=O; [CH2]C(C)=O + O=[C]CC=O; 330.9
fluoro: CC(=O)CC(=O)CF; [CH2]C(C)=O + O=[C]CF; 331.2
acetyl: CC(=O)CC(=O)CC(C)=O; [CH2]C(C)=O + CC(=O)C[C]=O; 331.2
hydroxy: CC(=O)CC(=O)CO; [CH2]C(C)=O + O=[C]CO; 333.2
methoxycarbonyl: COC(=O)CC(=O)CC(C)=O; COC(=O)C[C]=O + [CH2]C(C)=O; 333.6
methylsulfonyl: CC(=O)CC(=O)CS(C)(=O)=O; [CH2]C(C)=O + CS(=O)(=O)C[C]=O; 340.7

### Loss of water

substituent: molecule; product; reaction enthalpy (kJ/mol)
4-fluorophenyl: N#Cc1ccc(C(O)Cc2ccc(F)cc2)cc1; N#Cc1ccc(C=Cc2ccc(F)cc2)cc1 + O; 25.0
4-pyridyl: N#Cc1ccc(C(O)Cc2ccncc2)cc1; N#Cc1ccc(C=Cc2ccncc2)cc1 + O; 26.1
chloromethyl: N#Cc1ccc(C(O)CCCl)cc1; N#Cc1ccc(C=CCCl)cc1 + O; 39.5
H: CC(O)c1ccc(C#N)cc1; C=Cc1ccc(C#N)cc1 + O; 41.1
methoxymethyl: COCCC(O)c1ccc(C#N)cc1; COCC=Cc1ccc(C#N)cc1 + O; 44.2
aminomethyl: N#Cc1ccc(C(O)CCN)cc1; N#Cc1ccc(C=CCN)cc1 + O; 46.7

### Proton affinity

substituent: molecule; product; proton affinity (kJ/mol)
nitro: CS(=O)(=O)N1CCN([N+](=O)[O-])CC1; CS(=O)(=O)N1CC[NH+]([N+](=O)[O-])CC1; 819.8
trifluoromethyl: CS(=O)(=O)N1CCN(C(F)(F)F)CC1; CS(=O)(=O)N1CC[NH+](C(F)(F)F)CC1; 857.5
fluoro: CS(=O)(=O)N1CCN(F)CC1; CS(=O)(=O)N1CC[NH+](F)CC1; 864.5
chloro: CS(=O)(=O)N1CCN(Cl)CC1; CS(=O)(=O)N1CC[NH+](Cl)CC1; 879.1
mercapto: CS(=O)(=O)N1CCN(S)CC1; CS(=O)(=O)N1CC[NH+](S)CC1; 890.0
bromo: CS(=O)(=O)N1CCN(Br)CC1; CS(=O)(=O)N1CC[NH+](Br)CC1; 893.9
methoxy: CON1CCN(S(C)(=O)=O)CC1; CO[NH+]1CCN(S(C)(=O)=O)CC1; 906.8
acetoxy: CC(=O)ON1CCN(S(C)(=O)=O)CC1; CC(=O)O[NH+]1CCN(S(C)(=O)=O)CC1; 919.2
cyclopropyl: CS(=O)(=O)N1CCN(C2CC2)CC1; CS(=O)(=O)N1CC[NH+](C2CC2)CC1; 929.2
dimethylamino: CN(C)N1CCN(S(C)(=O)=O)CC1; CN(C)[NH+]1CCN(S(C)(=O)=O)CC1; 944.2
phenyl: CS(=O)(=O)N1CCN(c2ccccc2)CC1; CS(=O)(=O)N1CC[NH+](c2ccccc2)CC1; 944.3
methyl: CN1CCN(S(C)(=O)=O)CC1; C[NH+]1CCN(S(C)(=O)=O)CC1; 946.3
aminomethyl: CS(=O)(=O)N1CCN(CN)CC1; CS(=O)(=O)N1CC[NH+](CN)CC1; 958.8
isopropyl: CC(C)N1CCN(S(C)(=O)=O)CC1; CC(C)[NH+]1CCN(S(C)(=O)=O)CC1; 965.3
tert-butyl: CC(C)(C)N1CCN(S(C)(=O)=O)CC1; CC(C)(C)[NH+]1CCN(S(C)(=O)=O)CC1; 967.9